**Computed conformers (gas phase, atoms numbered as in the SMILES, hydrogens last, ±0.4 kJ/mol)**

C1C[C@@H]2NCN[C@H]2[C@@H]2CCO[C@@H]2N1

conformer: shape, energy above the lowest (kJ/mol)
1: differs in other angles, 0.0
2: differs in other angles, 2.2
3: differs in other angles, 4.0
4: differs in other angles, 8.1
5: differs in other angles, 26.0

C1C[C@@H]2NCN[C@@H]2[C@@H]2CCO[C@@H]2N1

1: differs in other angles, 0.0
2: differs in other angles, 14.2
3: differs in other angles, 16.2
4: differs in other angles, 19.4

O=[N+]([O-])c1ccc(CO/C=C/B(O)O)cc1

1: O1-N2-C4-C5 -178°; C6-C7-C8-O9 26°; C7-C8-O9-C10 74°; C8-O9-C10-C11 -2°; C10-C11-B12-O13 179°, 0.0
2: O1-N2-C4-C5 0°; C6-C7-C8-O9 -40°; C7-C8-O9-C10 179°; C8-O9-C10-C11 -1°; C10-C11-B12-O13 170°, 5.4
3: O1-N2-C4-C5 180°; C6-C7-C8-O9 26°; C7-C8-O9-C10 75°; C8-O9-C10-C11 -3°; C10-C11-B12-O13 179°, 9.7
4: O1-N2-C4-C5 -3°; C6-C7-C8-O9 -27°; C7-C8-O9-C10 -75°; C8-O9-C10-C11 3°; C10-C11-B12-O13 -159°, 15.0

O=[N+]([O-])c1ccc(CO/C=C\B(O)O)cc1

1: O1-N2-C4-C5 -180°; C6-C7-C8-O9 158°; C7-C8-O9-C10 -73°; C8-O9-C10-C11 161°; C10-C11-B12-O13 2°, 0.0
2: O1-N2-C4-C5 0°; C6-C7-C8-O9 143°; C7-C8-O9-C10 170°; C8-O9-C10-C11 168°; C10-C11-B12-O13 -2°, 2.8
3: O1-N2-C4-C5 -1°; C6-C7-C8-O9 -30°; C7-C8-O9-C10 -70°; C8-O9-C10-C11 160°; C10-C11-B12-O13 -175°, 10.0